Bond dissociation enthalpies of c1ncc2c(n1)CCCC2, calculated (isolated molecules, 298.15 K, ±2 kJ/mol):

| bond | radicals formed | bond dissociation enthalpy (kJ/mol) |
| --- | --- | --- |
| C-H | [CH]1CCCc2ncncc21 + [H] | 363 |
| C-H | [CH]1CCCc2cncnc21 + [H] | 366 |
| C-H | [CH]1CCc2cncnc2C1 + [H] | 413 |
| C-H | [CH]1CCc2ncncc2C1 + [H] | 415 |
| C-H | [c]1ncnc2c1CCCC2 + [H] | 444 |
| C-H | [c]1ncc2c(n1)CCCC2 + [H] | 455 |